**Enthalpies of isomers, calculated (isolated molecules, 298.15 K, machine-learned potential, ±1.1 kJ/mol)**

**C10H16BrClN2O2**

isomer	ΔH relative to the lowest isomer listed (kJ/mol)
OC[C@H](Cl)[C@H]1N[C@@H](/C=N/O)[C@H]2C[C@@H](Br)C[C@H]21	0
OC[C@H](Cl)[C@@H]1N[C@H](/C=N/O)[C@@H]2C[C@@H](Br)C[C@H]21	38
OC[C@H](Cl)[C@H]1N[C@H](/C=N\O)[C@H]2C[C@H](Br)C[C@@H]21	39
OC[C@H](Cl)[C@H]1N[C@H](/C=N/O)[C@@H]2C[C@H](Br)C[C@H]21	42

**C13H17NO2**

isomer	ΔH relative to the lowest isomer listed (kJ/mol)
CC(C)(C)[C@H]1C(=O)OC[C@@H]1c1ccncc1	0
CC(C)(C)[C@H]1C(=O)OC[C@H]1c1ccncc1	10

**C15H22O2S**

isomer	ΔH relative to the lowest isomer listed (kJ/mol)
COc1cc(C[C@]23CCCC[C@@H]2OCCC3)cs1	0
COc1cc(C[C@]23CCCC[C@H]2OCCC3)cs1	6